## Effects of one substituent, calculated (gas phase, 298.15 K, from a machine-learned potential, ±2 kJ/mol)

### Bond dissociation enthalpy

| substituent | molecule | product | bond dissociation enthalpy (kJ/mol) |
| --- | --- | --- | --- |
| amino | COP(=O)(CCN)OC | COP(=O)([CH]CN)OC + [H] | 418 |
| isopropyl | COP(=O)(CCC(C)C)OC | COP(=O)([CH]CC(C)C)OC + [H] | 411 |
| H | CCP(=O)(OC)OC | C[CH]P(=O)(OC)OC + [H] | 413 |
| benzyl | COP(=O)(CCCc1ccccc1)OC | COP(=O)([CH]CCc1ccccc1)OC + [H] | 413 |
| formyl | COP(=O)(CCC=O)OC | COP(=O)([CH]CC=O)OC + [H] | 417 |
| trifluoromethyl | COP(=O)(CCC(F)(F)F)OC | COP(=O)([CH]CC(F)(F)F)OC + [H] | 418 |
| aminomethyl | COP(=O)(CCCN)OC | COP(=O)([CH]CCN)OC + [H] | 414 |

### Proton affinity

| substituent | molecule | product | proton affinity (kJ/mol) |
| --- | --- | --- | --- |
| dimethylamino | CN(C)N1CCOC(N)C1 | CN(C)[NH+]1CCOC(N)C1 | 942 |
| mercapto | NC1CN(S)CCO1 | NC1C[NH+](S)CCO1 | 886 |
| trifluoromethyl | NC1CN(C(F)(F)F)CCO1 | NC1C[NH+](C(F)(F)F)CCO1 | 860 |
| H | NC1CNCCO1 | NC1C[NH2+]CCO1 | 936 |
| amino | NC1CN(N)CCO1 | NC1C[NH+](N)CCO1 | 931 |
| cyclopropyl | NC1CN(C2CC2)CCO1 | NC1C[NH+](C2CC2)CCO1 | 954 |
| tert-butyl | CC(C)(C)N1CCOC(N)C1 | CC(C)(C)[NH+]1CCOC(N)C1 | 981 |
| chloro | NC1CN(Cl)CCO1 | NC1C[NH+](Cl)CCO1 | 873 |

| substituent | molecule | product | proton affinity (kJ/mol) |
| --- | --- | --- | --- |
| mercapto | COC(=O)c1cc(S)on1 | COC(=O)c1cc(S)o[nH+]1 | 863 |
| chloro | COC(=O)c1cc(Cl)on1 | COC(=O)c1cc(Cl)o[nH+]1 | 839 |
| dimethylphosphino | COC(=O)c1cc(P(C)C)on1 | COC(=O)c1cc(P(C)C)o[nH+]1 | 881 |
| phenyl | COC(=O)c1cc(-c2ccccc2)on1 | COC(=O)c1cc(-c2ccccc2)o[nH+]1 | 886 |
| H | COC(=O)c1ccon1 | COC(=O)c1cco[nH+]1 | 849 |
| trifluoromethyl | COC(=O)c1cc(C(F)(F)F)on1 | COC(=O)c1cc(C(F)(F)F)o[nH+]1 | 812 |
| methyl | COC(=O)c1cc(C)on1 | COC(=O)c1cc(C)o[nH+]1 | 873 |
| nitro | COC(=O)c1cc([N+](=O)[O-])on1 | COC(=O)c1cc([N+](=O)[O-])o[nH+]1 | 791 |